Bond dissociation enthalpies, computed (gas phase, 298.15 K, some bonds left out, from a machine-learned potential, ±2 kJ/mol):

CCc1ocnc1F:

bond,radicals formed,bond dissociation enthalpy (kJ/mol)
C-F,CCc1[c]nco1 + [F],541.8
C-H,CCc1o[c]nc1F + [H],498.4
C-C,[CH2]C + Fc1[c]ocn1,485.3
C-H,[CH2]Cc1ocnc1F + [H],428.3
C-H,C[CH]c1ocnc1F + [H],356.0
C-C,[CH3] + [CH2]c1ocnc1F,315.3

NCC(=O)C1CCSC1:

bond,radicals formed,bond dissociation enthalpy (kJ/mol)
N-H,[NH]CC(=O)C1CCSC1 + [H],418.3
C-H,NCC(=O)C1[CH]CSC1 + [H],415.8
C-H,NCC(=O)C1C[CH]SC1 + [H],382.0
C-H,NCC(=O)C1[CH]SCC1 + [H],378.0
C-H,NCC(=O)[C]1CCSC1 + [H],370.1
C-C,NC[C]=O + [CH]1CCSC1,337.9
C-N,[NH2] + [CH2]C(=O)C1CCSC1,336.2
C-C,[CH2]N + O=[C]C1CCSC1,322.4
C-H,N[CH]C(=O)C1CCSC1 + [H],314.6

O=[N+]([O-])c1ccc(-c2ccc(F)cc2)o1:

bond,radicals formed,bond dissociation enthalpy (kJ/mol)
C-C,O=[N+]([O-])c1cc[c]o1 + Fc1cc[c]cc1,543.1
C-F,O=[N+]([O-])c1ccc(-c2cc[c]cc2)o1 + [F],529.7
C-H,O=[N+]([O-])c1[c]cc(-c2ccc(F)cc2)o1 + [H],511.0
C-H,O=[N+]([O-])c1c[c]c(-c2ccc(F)cc2)o1 + [H],502.9
C-H,O=[N+]([O-])c1ccc(-c2c[c]c(F)cc2)o1 + [H],484.0
C-H,O=[N+]([O-])c1ccc(-c2[c]cc(F)cc2)o1 + [H],479.9
C-N,O=[N+][O-] + Fc1ccc(-c2cc[c]o2)cc1,319.4

OCc1cc2ccc(O)cc2o1:

bond,radicals formed,bond dissociation enthalpy (kJ/mol)
C-H,OCc1[c]c2ccc(O)cc2o1 + [H],502.9
C-H,OCc1cc2ccc(O)[c]c2o1 + [H],485.0
C-H,OCc1cc2c[c]c(O)cc2o1 + [H],476.1
C-H,OCc1cc2[c]cc(O)cc2o1 + [H],475.1
C-O,OCc1cc2cc[c]cc2o1 + [OH],464.5
C-C,[CH2]O + Oc1ccc2c[c]oc2c1,452.8
O-H,[O]Cc1cc2ccc(O)cc2o1 + [H],444.0
O-H,[O]c1ccc2cc(CO)oc2c1 + [H],350.9
C-H,O[CH]c1cc2ccc(O)cc2o1 + [H],344.6
C-O,[OH] + [CH2]c1cc2ccc(O)cc2o1,320.5

COC(=O)c1cc2ccccc2o1:

bond,radicals formed,bond dissociation enthalpy (kJ/mol)
C-H,COC(=O)c1[c]c2ccccc2o1 + [H],506.2
C-H,COC(=O)c1cc2ccc[c]c2o1 + [H],482.3
C-H,COC(=O)c1cc2[c]cccc2o1 + [H],475.7
C-H,COC(=O)c1cc2c[c]ccc2o1 + [H],474.3
C-H,COC(=O)c1cc2cc[c]cc2o1 + [H],473.2
C-C,CO[C]=O + [c]1cc2ccccc2o1,472.2
C-O,C[O] + O=[C]c1cc2ccccc2o1,418.2
C-H,[CH2]OC(=O)c1cc2ccccc2o1 + [H],415.5
C-O,[CH3] + [O]C(=O)c1cc2ccccc2o1,372.0

FC(F)(F)CCC(S)CBr:

bond,radicals formed,bond dissociation enthalpy (kJ/mol)
C-F,[F] + F[C](F)CCC(S)CBr,534.9
C-H,FC(F)(F)[CH]CC(S)CBr + [H],428.6
C-C,F[C](F)F + [CH2]CC(S)CBr,421.8
C-H,FC(F)(F)CCC(S)[CH]Br + [H],413.5
C-H,FC(F)(F)C[CH]C(S)CBr + [H],412.0
C-C,[CH2]C(F)(F)F + [CH2]C(S)CBr,385.2
C-H,FC(F)(F)CC[C](S)CBr + [H],378.7
S-H,FC(F)(F)CCC([S])CBr + [H],367.5
C-C,FC(F)(F)CC[CH]S + [CH2]Br,350.0
C-C,[CH2]CC(F)(F)F + S[CH]CBr,340.7
C-S,FC(F)(F)CC[CH]CBr + [SH],297.5
C-Br,[CH2]C(S)CCC(F)(F)F + [Br],291.9

CC(=O)NC1CC(F)CO1:

bond,radicals formed,bond dissociation enthalpy (kJ/mol)
C-F,CC(=O)NC1C[CH]CO1 + [F],474.0
C-H,CC(=O)NC1C[C](F)CO1 + [H],426.6
C-H,CC(=O)NC1[CH]C(F)CO1 + [H],417.5
C-H,[CH2]C(=O)NC1CC(F)CO1 + [H],411.6
C-N,C[C]=O + [NH]C1CC(F)CO1,400.9
C-N,CC([NH])=O + FC1C[CH]OC1,398.0
C-H,CC(=O)N[C]1CC(F)CO1 + [H],393.0
C-H,CC(=O)NC1CC(F)[CH]O1 + [H],383.9
C-C,[CH3] + O=[C]NC1CC(F)CO1,367.4